# Tautomeric equilibria, computed (isolated molecules, 298.15 K, ±0.013 eV)

tautomer A,tautomer B,ΔH (A to B) (eV),ΔG (A to B) (eV),B at equilibrium (%)
OC(=C1CO1)c1ccc(F)cc1,O=C(c1ccc(F)cc1)C1CO1,-0.799,-0.795,>99
C=C(O)C1CO1,CC(=O)C1CO1,-0.416,-0.454,>99
CC(O)=C1CO1,CC(=O)C1CO1,-0.919,-0.915,>99
NC(O)=C1CO1,NC(=O)C1CO1,-1.736,-1.701,>99
N=C(O)C1CO1,NC(=O)C1CO1,-0.548,-0.556,>99